Calculated bond lengths and angles (gas phase, atoms numbered as in the SMILES, hydrogens last):

C=C[C@H](NC(C)=O)O/C=C/CC#N:

bond	length (Å)
C1=C2	1.329
C2-C3	1.500
C3-N4	1.431
N4-C5	1.367
C5-C6	1.505
C5=O7	1.218
C3-O8	1.429
O8-C9	1.358
C9=C10	1.333
C10-C11	1.503
C11-C12	1.468
C12#N13	1.156

angle	value (degrees)
C1-C2-C3	124.3
C2-C3-N4	113.5
C2-C3-O8	105.1
N4-C3-O8	110.8
C3-N4-C5	123.3
N4-C5-C6	115.3
N4-C5-O7	122.2
C6-C5-O7	122.5
C3-O8-C9	117.5
O8-C9-C10	128.1
C9-C10-C11	120.4
C10-C11-C12	110.4
C11-C12-N13	177.6

CP(C)[C@H](O)[C@H](O)Cc1ccncc1:

bond	length (Å)
C1-P2	1.838
P2-C3	1.833
P2-C4	1.860
C4-O5	1.428
C4-C6	1.530
C6-O7	1.415
C6-C8	1.538
C8-C9	1.503
C9:C10	1.395
C10:C11	1.391
C11:N12	1.335
N12:C13	1.336
C13:C14	1.389
C14:C9	1.394

angle	value (degrees)
C1-P2-C3	99.7
C1-P2-C4	98.9
C3-P2-C4	97.7
P2-C4-O5	110.4
P2-C4-C6	115.0
O5-C4-C6	110.9
C4-C6-O7	108.8
C4-C6-C8	115.7
O7-C6-C8	111.0
C6-C8-C9	114.7
C8-C9-C10	121.7
C8-C9-C14	121.3
C10-C9-C14	117.0
C9-C10-C11	119.3

CP(C)[C@H](O)[C@@H](O)Cc1ccncc1:

bond	length (Å)
C1-P2	1.833
P2-C3	1.836
P2-C4	1.858
C4-O5	1.417
C4-C6	1.522
C6-O7	1.427
C6-C8	1.527
C8-C9	1.500
C9:C10	1.393
C10:C11	1.389
C11:N12	1.336
N12:C13	1.334
C13:C14	1.391
C14:C9	1.393

angle	value (degrees)
C1-P2-C3	99.4
C1-P2-C4	97.9
C3-P2-C4	99.9
P2-C4-O5	110.6
P2-C4-C6	112.6
O5-C4-C6	110.0
C4-C6-O7	104.9
C4-C6-C8	112.9
O7-C6-C8	110.9
C6-C8-C9	111.1
C8-C9-C10	121.2
C8-C9-C14	121.7
C10-C9-C14	117.0
C9-C10-C11	119.4

C=C(C)C/N=C/C1CCC1:

bond	length (Å)
C1=C2	1.334
C2-C3	1.498
C2-C4	1.505
C4-N5	1.457
N5=C6	1.268
C6-C7	1.488
C7-C8	1.555
C8-C9	1.544
C9-C10	1.544
C10-C7	1.539

angle	value (degrees)
C1-C2-C3	122.9
C1-C2-C4	120.7
C3-C2-C4	116.4
C2-C4-N5	110.7
C4-N5-C6	116.8
N5-C6-C7	122.4
C6-C7-C8	117.3
C6-C7-C10	119.7
C8-C7-C10	88.3
C7-C8-C9	87.8
C8-C9-C10	88.5
C9-C10-C7	88.4

C=C(C)C/N=C\C1CCC1:

bond	length (Å)
C1=C2	1.333
C2-C3	1.500
C2-C4	1.507
C4-N5	1.453
N5=C6	1.273
C6-C7	1.498
C7-C8	1.555
C8-C9	1.543
C9-C10	1.544
C10-C7	1.545

angle	value (degrees)
C1-C2-C3	122.6
C1-C2-C4	123.2
C3-C2-C4	114.2
C2-C4-N5	113.9
C4-N5-C6	117.8
N5-C6-C7	128.3
C6-C7-C8	117.9
C6-C7-C10	118.1
C8-C7-C10	87.6
C7-C8-C9	88.2
C8-C9-C10	88.1
C9-C10-C7	88.6